Bond lengths and angles of NS(=O)(=O)[C@H]1c2cccnc2CC[C@@H](C=O)[C@H]1OC(F)(F)F (calculated, gas phase, atoms numbered as in the SMILES, hydrogens last)

| bond | length (Å) |
| --- | --- |
| N1-S2 | 1.615 |
| S2=O3 | 1.425 |
| S2=O4 | 1.429 |
| S2-C5 | 1.813 |
| C5-C6 | 1.512 |
| C6:C7 | 1.393 |
| C7:C8 | 1.384 |
| C8:C9 | 1.386 |
| C9:N10 | 1.332 |
| N10:C11 | 1.341 |
| C11-C12 | 1.507 |
| C12-C13 | 1.527 |
| C13-C14 | 1.527 |
| C14-C15 | 1.522 |
| C15=O16 | 1.207 |
| C14-C17 | 1.527 |
| C17-O18 | 1.448 |
| O18-C19 | 1.338 |
| C19-F20 | 1.341 |
| C19-F21 | 1.339 |
| C19-F22 | 1.317 |
| C17-C5 | 1.533 |
| C11:C6 | 1.405 |
| N1-H23 | 1.015 |
| N1-H24 | 1.009 |
| C5-H25 | 1.092 |
| C7-H26 | 1.082 |
| C8-H27 | 1.080 |
| C9-H28 | 1.082 |
| C12-H29 | 1.087 |
| C12-H30 | 1.090 |
| C13-H31 | 1.092 |
| C13-H32 | 1.092 |
| C14-H33 | 1.096 |
| C15-H34 | 1.103 |
| C17-H35 | 1.092 |

| angle | value (degrees) |
| --- | --- |
| N1-S2-O3 | 107.1 |
| N1-S2-O4 | 107.1 |
| N1-S2-C5 | 108.3 |
| O3-S2-O4 | 121.6 |
| O3-S2-C5 | 104.6 |
| O4-S2-C5 | 107.6 |
| S2-C5-C6 | 109.2 |
| S2-C5-C17 | 118.5 |
| C6-C5-C17 | 114.1 |
| C5-C6-C7 | 117.1 |
| C5-C6-C11 | 124.8 |
| C7-C6-C11 | 118.1 |
| C6-C7-C8 | 120.1 |
| C7-C8-C9 | 117.7 |